**Computed molecules in contact (isolated molecules, best geometry found, against the relaxed molecules far apart, machine-learned potential, ±0.1 kcal/mol)**

pair: binding energy (kcal/mol), closest contact
- ClC(Cl)Cl with ClC(Cl)Cl: 3.3, H···Cl 2.81 Å
- CN with CS: 3.7, N···H 2.21 Å
- CC[C@@H](C)N=O with Clc1ccccc1: 4.0, H···H 2.67 Å
- FC(F)(F)CCl with c1cnc[nH]1: 6.1, H···N 2.23 Å
- CC(=N)OC[SiH3] with CO: 8.1, N···H 1.94 Å
- C[NH3+] with O=C=O: 8.2, H···O 1.87 Å
- NC(=O)N1CC1 with Cl: 9.3, O···H 1.70 Å
- C=C(C)[C@@H](O)S with CN: 9.9, H···N 1.82 Å